Geometry (calculated, gas phase, Å, at the energy minimum)

21
C7H10N2O2
C -1.846 1.237 -1.065
H -0.759 -1.045 2.016
H 0.808 0.720 -1.123
C 1.188 -0.581 1.241
H 3.723 -2.780 -1.659
O -0.799 0.778 1.054
N 0.915 -1.127 -0.088
H 0.046 0.319 2.829
C -0.123 -0.166 1.871
C 0.199 -0.173 -0.935
H 1.859 0.284 1.176
C 1.975 -1.721 -0.680
H -1.716 -0.656 -0.110
O -2.108 0.990 -2.227
C -1.080 0.229 -0.224
H 1.667 -1.352 1.842
H -2.704 3.072 -0.934
H -1.923 2.512 0.528
N -2.197 2.370 -0.426
H -0.043 -0.642 -1.885
C 2.917 -2.266 -1.200

Structure: C#CN1CCO[C@@H](C(N)=O)C1

20
C7H11NO
H 1.483 1.484 0.499
C 2.216 -1.068 -0.130
H 4.198 -1.960 -0.774
H 0.326 0.340 -1.506
C 1.116 0.639 1.093
C -1.313 -0.074 -0.185
H -3.303 0.444 -0.781
H -1.624 -0.890 0.479
N 1.028 -0.570 0.273
H -0.037 -1.390 -1.315
H -2.507 -0.720 -1.850
C -0.262 0.955 1.634
H -0.248 1.892 2.186
O -1.196 1.116 0.583
H -2.046 0.990 -1.895
C 0.030 -0.438 -0.791
C 3.274 -1.527 -0.484
H -0.588 0.149 2.301
C -2.358 0.174 -1.245
H 1.813 0.454 1.909

Structure: C#CN1CCO[C@@H](C)C1

17
C6H8FNO
C -1.693 -0.651 -0.977
C -0.130 1.070 -0.569
H 1.877 -1.230 0.432
C 1.268 -0.675 1.146
H 1.513 -0.990 2.156
O 1.602 0.713 1.082
H -0.812 -0.388 1.615
C -0.199 -0.885 0.854
H -3.707 -1.201 -1.860
H -0.253 1.400 -1.597
H -0.435 -1.947 0.851
C -2.773 -0.934 -1.434
H 1.538 2.341 -0.053
N -0.480 -0.342 -0.475
F 2.144 0.758 -1.111
H -0.769 1.681 0.081
C 1.309 1.281 -0.140

Structure: C#CN1CCO[C@@H](F)C1